## Electron affinities of radicals, computed (gas phase, 298.15 K, ±0.019 eV)

radical: anion; electron affinity (eV)
C=C[C](N)C(=O)O: C=C[C-](N)C(=O)O; 1.489